A relaxed molecule, calculated positions (Å). Atoms in no particular order

H1: at (1.746, -1.233, -0.962)
H2: at (1.755, 1.073, 0.105)
H3: at (1.609, -1.544, 3.306)
H4: at (0.578, -2.675, -2.512)
C5: at (-1.019, -2.488, 1.603)
H6: at (2.209, -0.209, 2.326)
H7: at (-1.040, -1.925, -2.022)
H8: at (-1.038, -0.059, -0.450)
O9: at (1.457, 3.022, -1.425)
C10: at (0.647, 1.851, -1.530)
H11: at (-1.117, -2.900, 2.609)
H12: at (-0.848, 1.052, -3.678)
H13: at (1.392, 3.499, -2.255)
H14: at (-2.023, -2.352, 1.198)
H15: at (-1.990, 0.561, 2.318)
H16: at (-1.116, -0.040, 3.725)
C17: at (0.664, -1.165, -1.042)
Si18: at (-0.085, -0.872, 1.634)
H19: at (2.197, -1.849, 1.674)
H20: at (-0.461, 1.302, 2.792)
C21: at (0.702, 1.182, -0.165)
H22: at (-1.261, 2.905, -1.265)
H23: at (-0.507, -3.225, 0.983)
C24: at (0.003, -0.182, -0.129)
C25: at (-1.354, 1.745, -3.017)
H26: at (0.259, 1.868, 0.561)
C27: at (-0.994, 0.354, 2.714)
H28: at (-2.363, 2.031, -3.273)
C29: at (-0.749, 2.212, -1.927)
H30: at (1.064, 1.171, -2.281)
C31: at (1.643, -1.141, 2.292)
C32: at (0.036, -1.963, -1.906)

SMILES: C=C[C@@H](O)C[C@@H](C=C)[Si](C)(C)C